Reaction thermochemistry (calculated, isolated molecules, 298.15 K, ±2 kJ/mol):

reaction: type; reaction enthalpy (kJ/mol)
C#CC1OCCS1 + hydrogen peroxide (OO) -> C#CC1OCCS1=O + water (O): oxidation of the sulfur atom with hydrogen peroxide; -212.4
C#CC1SCCC(C)S1 + hydrogen peroxide (OO) -> C#CC1SC(C)CCS1=O + water (O): oxidation of the sulfur atom with hydrogen peroxide; -224.0
C#CC1SCCCC1N + hydrogen ([H][H]) -> C=CC1SCCCC1N: hydrogenation of the C#C bond to C=C; -171.0
C#CC=CC1CCCC1 + hydrogen ([H][H]) -> C=CC=CC1CCCC1: hydrogenation of the C#C bond to C=C; -175.2